Geometry (computed, gas phase, Å, at the energy minimum):

18
C6H11N
H -1.3867 1.5272 1.1626
H -0.5796 -0.4044 -1.9700
N 0.6954 -2.8886 1.1774
H 1.6908 1.2410 0.5841
C -0.9312 2.1279 0.3742
H 0.2503 1.8672 -1.3831
H -1.5486 -0.4338 -0.5020
H 1.8864 -2.5350 -0.5215
C 1.1726 -0.7254 0.1992
H 0.3445 -2.3927 1.9823
C 0.9823 0.5677 0.1070
H 1.3054 -3.6349 1.4727
C -0.1764 1.2283 -0.6026
H -1.9183 0.7353 -1.7749
C -1.1097 0.2224 -1.2548
C 1.3106 -2.0293 0.2434
H -1.7226 2.6752 -0.1377
H -0.2653 2.8520 0.8436
SMILES: CC(C)C=C=CN

12
C5H6O
H 1.2830 0.9386 -1.3299
H -1.0458 0.2212 2.1578
H -1.2958 -0.8039 -1.4031
H -0.6714 -1.4796 1.6082
C -0.6225 -0.0552 -1.8003
C -0.3670 -0.4371 1.6266
H 2.0284 -0.0973 2.1192
O -0.8133 1.2561 -1.2820
C 0.3709 0.5423 -0.9018
H -0.4073 -0.1067 -2.8595
C 1.1027 -0.0980 1.5774
C 0.4383 0.1195 0.4876
SMILES: C1=C([C@H]2CO2)C1

32
C15H15NO
C 0.1201 1.1648 3.9880
H -2.8843 1.5316 -1.8337
H 2.1789 -0.9751 -3.0682
C -1.4092 0.5690 1.7169
H -0.4705 -0.7735 4.6936
H -3.0706 0.9434 0.4228
H 0.7123 1.3948 4.8622
H -1.8141 -1.2962 2.6897
C 0.0529 0.4653 -3.1573
C 0.0199 2.0862 2.9478
H 3.8675 -3.2873 -1.0190
H -1.5599 1.6279 -3.9275
H 2.5360 -1.3605 -0.2376
C -0.1879 -0.2880 -0.8811
H 1.4563 -2.5393 -0.9606
C -0.5421 -0.0517 3.8919
H 0.1972 -0.7984 -0.0081
C -1.9248 1.0359 -1.8941
C -1.3004 -0.3457 2.7606
H 0.5355 3.0340 3.0142
H -0.8023 2.5009 1.0100
C 2.2402 -1.8018 -1.1959
C -1.1776 1.0892 -3.0715
C -1.4306 0.3443 -0.7962
C 0.5651 -0.2343 -2.0543
C 3.4116 -2.5771 -1.7277
H 0.6343 0.5201 -4.0685
N 1.8199 -0.8151 -2.1401
H -2.6436 -0.7472 0.5863
C -2.2244 0.2565 0.4866
C -0.7374 1.7890 1.8232
O 3.8323 -2.4614 -2.8524
SMILES: O=CCNc1cccc(Cc2ccccc2)c1

29
C9H16O2S2
C -0.8695 -1.1456 2.3944
C 0.5422 3.5019 -0.5293
H 0.7342 1.7016 -3.4788
C 0.0468 -0.1413 -1.7468
H -0.9232 -0.1076 -2.2320
S -0.3295 -2.7154 2.9344
H -0.8834 2.4643 -1.7551
H 0.9067 3.4375 -3.2019
O -0.1060 -2.6438 4.3486
H 1.5847 3.4075 -0.2195
C 0.3529 0.9901 -0.8245
C 0.1719 2.3679 -1.4790
H -2.5770 -3.3584 3.2340
H 0.4279 4.4620 -1.0311
H 1.8417 -1.2150 -1.4851
C 0.8748 -1.1615 -1.9689
H -1.9502 -3.7975 1.6098
H -1.5612 -0.6311 3.0469
O 0.7125 -3.1651 2.0562
H 1.3756 0.9036 -0.4492
H 0.6092 -1.9668 -2.6378
H 0.3347 -1.2426 0.6896
H -1.4591 -4.7367 3.0516
C -0.3674 -0.6451 1.2603
C -1.7347 -3.7546 2.6733
H -0.0741 3.5132 0.3672
C 1.0171 2.4544 -2.7459
H 2.0729 2.3113 -2.5082
S -0.7706 0.9128 0.6269
SMILES: C=C[C@H](S/C=C/S(C)(=O)=O)C(C)C